Calculated conformers (isolated molecules, atoms numbered as in the SMILES, hydrogens last, ±0.1 kcal/mol)

CSCO/C=C/C(C)C

conformer	shape	relative energy (kcal/mol)
1	C1-S2-C3-O4 63°; S2-C3-O4-C5 69°; C3-O4-C5-C6 172°; C5-C6-C7-C8 -119°	0.00
2	C1-S2-C3-O4 -67°; S2-C3-O4-C5 -77°; C3-O4-C5-C6 2°; C5-C6-C7-C8 -121°	0.07
3	C1-S2-C3-O4 -67°; S2-C3-O4-C5 -77°; C3-O4-C5-C6 2°; C5-C6-C7-C8 -1°	0.09
4	C1-S2-C3-O4 67°; S2-C3-O4-C5 -179°; C3-O4-C5-C6 -3°; C5-C6-C7-C8 -121°	0.15
5	C1-S2-C3-O4 -62°; S2-C3-O4-C5 -69°; C3-O4-C5-C6 -174°; C5-C6-C7-C8 0°	0.34

CSCO/C=C\C(C)C

conformer	shape	relative energy (kcal/mol)
1	C1-S2-C3-O4 -62°; S2-C3-O4-C5 -69°; C3-O4-C5-C6 -173°; C5-C6-C7-C8 -125°	0.00
2	C1-S2-C3-O4 80°; S2-C3-O4-C5 -84°; C3-O4-C5-C6 154°; C5-C6-C7-C8 -130°	1.37
3	C1-S2-C3-O4 68°; S2-C3-O4-C5 -173°; C3-O4-C5-C6 -167°; C5-C6-C7-C8 -123°	2.01
4	C1-S2-C3-O4 68°; S2-C3-O4-C5 179°; C3-O4-C5-C6 166°; C5-C6-C7-C8 -123°	2.01
5	C1-S2-C3-O4 59°; S2-C3-O4-C5 69°; C3-O4-C5-C6 -166°; C5-C6-C7-C8 -9°	2.16